## Electron affinities of radicals, computed (isolated molecules, 298.15 K, ±0.5 kcal/mol)

| radical | anion | electron affinity (kcal/mol) |
| --- | --- | --- |
| [CH2]C(=O)NC=CC=N[N+](=O)[O-] | [CH2-]C(=O)NC=CC=N[N+](=O)[O-] | 69.7 |
| CC(=O)[N]C=CC=N[N+](=O)[O-] | CC(=O)[N-]C=CC=N[N+](=O)[O-] | 86.6 |
| [CH2]C(=O)NN=CC=CC(C)(C)C | [CH2-]C(=O)NN=CC=CC(C)(C)C | 42.4 |
| CC(=O)[N]N=CC=CC(C)(C)C | CC(=O)[N-]N=CC=CC(C)(C)C | 59.4 |
| [CH2]C(=O)OC=CC=N | [CH2-]C(=O)OC=CC=N | 59.7 |
| [CH2]C(=O)OC=CC=NF | [CH2-]C(=O)OC=CC=NF | 64.3 |